# Calculated effects of one substituent (isolated molecules, 298.15 K, from a machine-learned potential, ±2 kJ/mol)

## Bond dissociation enthalpy

substituent	molecule	product	bond dissociation enthalpy (kJ/mol)
methylthio	CSCC(C)Cc1ccccc1	[CH2]SC + C[CH]Cc1ccccc1	340.3
aminomethyl	CC(CCN)Cc1ccccc1	C[CH]Cc1ccccc1 + [CH2]CN	369.6
amino	CC(CN)Cc1ccccc1	C[CH]Cc1ccccc1 + [CH2]N	341.7
formyl	CC(CC=O)Cc1ccccc1	C[CH]Cc1ccccc1 + [CH2]C=O	344.4
methoxycarbonyl	COC(=O)CC(C)Cc1ccccc1	[CH2]C(=O)OC + C[CH]Cc1ccccc1	359.3
ethyl	CCCC(C)Cc1ccccc1	[CH2]CC + C[CH]Cc1ccccc1	367.9
fluoro	CC(CF)Cc1ccccc1	C[CH]Cc1ccccc1 + [CH2]F	383.6
cyano	CC(CC#N)Cc1ccccc1	C[CH]Cc1ccccc1 + [CH2]C#N	353.0
dimethylamino	CC(Cc1ccccc1)CN(C)C	C[CH]Cc1ccccc1 + [CH2]N(C)C	339.3
ethynyl	C#CCC(C)Cc1ccccc1	C#C[CH2] + C[CH]Cc1ccccc1	331.1
methylsulfonyl	CC(Cc1ccccc1)CS(C)(=O)=O	C[CH]Cc1ccccc1 + [CH2]S(C)(=O)=O	386.7
H	CC(C)Cc1ccccc1	[CH3] + C[CH]Cc1ccccc1	372.6
nitro	CC(Cc1ccccc1)C[N+](=O)[O-]	C[CH]Cc1ccccc1 + [CH2][N+](=O)[O-]	379.7
benzyl	CC(CCc1ccccc1)Cc1ccccc1	C[CH]Cc1ccccc1 + [CH2]Cc1ccccc1	374.3
cyclopropyl	CC(Cc1ccccc1)CC1CC1	C[CH]Cc1ccccc1 + [CH2]C1CC1	359.1
carboxy	CC(CC(=O)O)Cc1ccccc1	C[CH]Cc1ccccc1 + [CH2]C(=O)O	359.3
hydroxymethyl	CC(CCO)Cc1ccccc1	C[CH]Cc1ccccc1 + [CH2]CO	369.4
bromo	CC(CBr)Cc1ccccc1	C[CH]Cc1ccccc1 + [CH2]Br	378.3
chloro	CC(CCl)Cc1ccccc1	C[CH]Cc1ccccc1 + [CH2]Cl	372.6
methoxy	COCC(C)Cc1ccccc1	[CH2]OC + C[CH]Cc1ccccc1	363.0
trifluoromethyl	CC(Cc1ccccc1)CC(F)(F)F	C[CH]Cc1ccccc1 + [CH2]C(F)(F)F	383.2
mercapto	CC(CS)Cc1ccccc1	C[CH]Cc1ccccc1 + [CH2]S	349.1
carbamoyl	CC(CC(N)=O)Cc1ccccc1	C[CH]Cc1ccccc1 + [CH2]C(N)=O	360.9
acetamido	CC(=O)NCC(C)Cc1ccccc1	[CH2]NC(C)=O + C[CH]Cc1ccccc1	352.4
isopropyl	CC(C)CC(C)Cc1ccccc1	[CH2]C(C)C + C[CH]Cc1ccccc1	368.6
acetoxy	CC(=O)OCC(C)Cc1ccccc1	[CH2]OC(C)=O + C[CH]Cc1ccccc1	373.4
hydroxy	CC(CO)Cc1ccccc1	C[CH]Cc1ccccc1 + [CH2]O	360.5
tert-butyl	CC(Cc1ccccc1)CC(C)(C)C	C[CH]Cc1ccccc1 + [CH2]C(C)(C)C	360.9
phenyl	CC(Cc1ccccc1)Cc1ccccc1	C[CH]Cc1ccccc1 + [CH2]c1ccccc1	323.9
methyl	CCC(C)Cc1ccccc1	[CH2]C + C[CH]Cc1ccccc1	366.1
vinyl	C=CCC(C)Cc1ccccc1	[CH2]C=C + C[CH]Cc1ccccc1	311.0
acetyl	CC(=O)CC(C)Cc1ccccc1	[CH2]C(C)=O + C[CH]Cc1ccccc1	350.5

substituent	molecule	product	bond dissociation enthalpy (kJ/mol)
formyl	O=Cc1ccc(Cl)cc1	O=Cc1[c]cc(Cl)cc1 + [H]	475.2
amino	Nc1ccc(Cl)cc1	Nc1[c]cc(Cl)cc1 + [H]	474.4
hydroxy	Oc1ccc(Cl)cc1	Oc1[c]cc(Cl)cc1 + [H]	474.9
carboxy	O=C(O)c1ccc(Cl)cc1	O=C(O)c1[c]cc(Cl)cc1 + [H]	477.3
cyano	N#Cc1ccc(Cl)cc1	N#Cc1[c]cc(Cl)cc1 + [H]	480.2
oxiranyl	Clc1ccc(C2CO2)cc1	Clc1c[c]c(C2CO2)cc1 + [H]	473.3
fluoro	Fc1ccc(Cl)cc1	Fc1[c]cc(Cl)cc1 + [H]	483.1
acetyl	CC(=O)c1ccc(Cl)cc1	CC(=O)c1[c]cc(Cl)cc1 + [H]	468.7
chloro	Clc1ccc(Cl)cc1	Clc1[c]cc(Cl)cc1 + [H]	479.8
methoxy	COc1ccc(Cl)cc1	COc1[c]cc(Cl)cc1 + [H]	472.0
methoxycarbonyl	COC(=O)c1ccc(Cl)cc1	COC(=O)c1[c]cc(Cl)cc1 + [H]	476.7
hydroxymethyl	OCc1ccc(Cl)cc1	OCc1[c]cc(Cl)cc1 + [H]	469.4
trifluoromethyl	FC(F)(F)c1ccc(Cl)cc1	FC(F)(F)c1[c]cc(Cl)cc1 + [H]	478.8
benzyl	Clc1ccc(Cc2ccccc2)cc1	Clc1c[c]c(Cc2ccccc2)cc1 + [H]	472.0
ethynyl	C#Cc1ccc(Cl)cc1	C#Cc1[c]cc(Cl)cc1 + [H]	477.8
mercapto	Sc1ccc(Cl)cc1	Sc1[c]cc(Cl)cc1 + [H]	472.8
isopropyl	CC(C)c1ccc(Cl)cc1	CC(C)c1[c]cc(Cl)cc1 + [H]	469.2
dimethylamino	CN(C)c1ccc(Cl)cc1	CN(C)c1[c]cc(Cl)cc1 + [H]	466.2
cyclopropyl	Clc1ccc(C2CC2)cc1	Clc1c[c]c(C2CC2)cc1 + [H]	469.7
acetamido	CC(=O)Nc1ccc(Cl)cc1	CC(=O)Nc1[c]cc(Cl)cc1 + [H]	473.3
allyl	C=CCc1ccc(Cl)cc1	C=CCc1[c]cc(Cl)cc1 + [H]	472.5
methylthio	CSc1ccc(Cl)cc1	CSc1[c]cc(Cl)cc1 + [H]	466.4
methyl	Cc1ccc(Cl)cc1	Cc1[c]cc(Cl)cc1 + [H]	471.3
acetoxy	CC(=O)Oc1ccc(Cl)cc1	CC(=O)Oc1[c]cc(Cl)cc1 + [H]	475.2
cyanomethyl	N#CCc1ccc(Cl)cc1	N#CCc1[c]cc(Cl)cc1 + [H]	474.1
phenyl	Clc1ccc(-c2ccccc2)cc1	Clc1c[c]c(-c2ccccc2)cc1 + [H]	471.7
ethyl	CCc1ccc(Cl)cc1	CCc1[c]cc(Cl)cc1 + [H]	471.6
H	Clc1ccccc1	Clc1c[c]ccc1 + [H]	472.2
methylsulfonyl	CS(=O)(=O)c1ccc(Cl)cc1	CS(=O)(=O)c1[c]cc(Cl)cc1 + [H]	479.8
nitro	O=[N+]([O-])c1ccc(Cl)cc1	O=[N+]([O-])c1[c]cc(Cl)cc1 + [H]	484.6
bromo	Clc1ccc(Br)cc1	Clc1c[c]c(Br)cc1 + [H]	478.0
vinyl	C=Cc1ccc(Cl)cc1	C=Cc1[c]cc(Cl)cc1 + [H]	470.1
carbamoyl	NC(=O)c1ccc(Cl)cc1	NC(=O)c1[c]cc(Cl)cc1 + [H]	464.5
aminomethyl	NCc1ccc(Cl)cc1	NCc1[c]cc(Cl)cc1 + [H]	471.5
tert-butyl	CC(C)(C)c1ccc(Cl)cc1	CC(C)(C)c1[c]cc(Cl)cc1 + [H]	466.4

## Deprotonation enthalpy

substituent	molecule	product	deprotonation enthalpy (kJ/mol)
methoxycarbonyl	COC(=O)C1CCN(C)C1	COC(=O)[C-]1CCN(C)C1	1548.9
acetyl	CC(=O)C1CCN(C)C1	CC(=O)[C-]1CCN(C)C1	1531.3
formyl	CN1CCC(C=O)C1	CN1CC[C-](C=O)C1	1520.5
methylsulfonyl	CN1CCC(S(C)(=O)=O)C1	CN1CC[C-](S(C)(=O)=O)C1	1543.7
carboxy	CN1CCC(C(=O)O)C1	CN1CC[C-](C(=O)O)C1	1540.3
cyano	CN1CCC(C#N)C1	CN1CC[C-](C#N)C1	1566.1
nitro	CN1CCC([N+](=O)[O-])C1	CN1CC[C-]([N+](=O)[O-])C1	1479.6
carbamoyl	CN1CCC(C(N)=O)C1	CN1CC[C-](C(N)=O)C1	1570.5